# Bond strengths (computed, isolated molecules, 298.15 K, some bonds left out, machine-learned potential, ±0.4 kcal/mol)

## CNC(=O)CO

bond: radicals formed, bond dissociation enthalpy (kcal/mol)
- C-N: methyl radical ([CH3]) + [NH]C(=O)CO, 95.7
- C-N: C[NH] + O=[C]CO, 98.9
- C-C: CN[C]=O + [CH2]O, 86.0
- C-O: [CH2]C(=O)NC + hydroxyl radical ([OH]), 92.1
- C-H: [CH2]NC(=O)CO + hydrogen atom ([H]), 94.2
- N-H: C[N]C(=O)CO + hydrogen atom ([H]), 107.8
- C-H: CNC(=O)[CH]O + hydrogen atom ([H]), 85.1
- O-H: CNC(=O)C[O] + hydrogen atom ([H]), 105.4

## C=C(C)CC

- C-C: C=[C]CC + methyl radical ([CH3]), 99.1
- C-C: C=[C]C + ethyl radical ([CH2]C), 97.8
- C-C: [CH2]C(=C)C + methyl radical ([CH3]), 76.5
- C-H: [CH]=C(C)CC + hydrogen atom ([H]), 111.9
- C-H: [CH2]C(=C)CC + hydrogen atom ([H]), 88.7
- C-H: C=C(C)[CH]C + hydrogen atom ([H]), 86.5
- C-H: [CH2]CC(=C)C + hydrogen atom ([H]), 101.6

## COC(CN(C)C)N=O

- C-O: methoxy radical (C[O]) + CN(C)C[CH]N=O, 57.3
- C-C: CO[CH]N=O + [CH2]N(C)C, 51.3
- C-N: C[N]CC(N=O)OC + methyl radical ([CH3]), 77.9
- C-N: CO[CH]CN(C)C + [N]=O, 36.7
- C-H: [CH2]OC(CN(C)C)N=O + hydrogen atom ([H]), 97.6
- C-H: CO[C](CN(C)C)N=O + hydrogen atom ([H]), 67.2
- C-H: COC([CH]N(C)C)N=O + hydrogen atom ([H]), 88.6
- C-H: [CH2]N(C)CC(N=O)OC + hydrogen atom ([H]), 92.8

## CC(C)CC=NCC=O

- C-C: methyl radical ([CH3]) + C[CH]CC=NCC=O, 88.7
- C-C: isopropyl radical (C[CH]C) + [CH2]C=NCC=O, 77.0
- C-C: [CH2]C(C)C + [CH]=NCC=O, 91.5
- C-N: CC(C)CC=[N] + [CH2]C=O, 66.8
- C-C: [CH2]N=CCC(C)C + formyl radical ([CH]=O), 71.4
- C-H: [CH2]C(C)CC=NCC=O + hydrogen atom ([H]), 102.0
- C-H: C[C](C)CC=NCC=O + hydrogen atom ([H]), 97.2
- C-H: CC(C)[CH]C=NCC=O + hydrogen atom ([H]), 87.8
- C-H: CC(C)C[C]=NCC=O + hydrogen atom ([H]), 97.3
- C-H: CC(C)CC=N[CH]C=O + hydrogen atom ([H]), 81.5
- C-H: CC(C)CC=NC[C]=O + hydrogen atom ([H]), 90.1

## CP(C)C(=N)CCF

- C-P: methyl radical ([CH3]) + C[P]C(=N)CCF, 71.2
- C-P: C[P]C + N=[C]CCF, 68.2
- C-C: CP(C)[C]=N + [CH2]CF, 83.0
- C-C: [CH2]C(=N)P(C)C + [CH2]F, 82.5
- C-F: [CH2]CC(=N)P(C)C + fluorine atom ([F]), 112.9
- C-H: [CH2]P(C)C(=N)CCF + hydrogen atom ([H]), 97.7
- N-H: CP(C)C(=[N])CCF + hydrogen atom ([H]), 86.0
- C-H: CP(C)C(=N)[CH]CF + hydrogen atom ([H]), 90.4
- C-H: CP(C)C(=N)C[CH]F + hydrogen atom ([H]), 99.6

## C=C(C)S

- C-C: C=[C]S + methyl radical ([CH3]), 96.4
- C-S: C=[C]C + sulfanyl radical ([SH]), 84.4
- C-H: [CH]=C(C)S + hydrogen atom ([H]), 111.4
- C-H: [CH2]C(=C)S + hydrogen atom ([H]), 89.5
- S-H: C=C(C)[S] + hydrogen atom ([H]), 81.5

## C1CC(C2CS2)C1

- C-C: [CH]1CCC1 + [CH]1CS1, 93.9
- C-H: [CH]1CC(C2CS2)C1 + hydrogen atom ([H]), 100.2
- C-H: [CH]1CCC1C1CS1 + hydrogen atom ([H]), 100.7
- C-H: C1CC([C]2CS2)C1 + hydrogen atom ([H]), 99.3
- C-H: [CH]1SC1C1CCC1 + hydrogen atom ([H]), 101.2

## C=CPC[Si](C)(C)C

- C-P: vinyl radical ([CH]=C) + C[Si](C)(C)C[PH], 81.1
- C-P: C=C[PH] + [CH2][Si](C)(C)C, 67.5
- C-Si: [CH2]PC=C + C[Si](C)C, 88.7
- C-Si: C=CPC[Si](C)C + methyl radical ([CH3]), 93.2
- C-H: [CH]=CPC[Si](C)(C)C + hydrogen atom ([H]), 108.8
- C-H: C=[C]PC[Si](C)(C)C + hydrogen atom ([H]), 102.1
- P-H: C=C[P]C[Si](C)(C)C + hydrogen atom ([H]), 74.7
- C-H: C=CP[CH][Si](C)(C)C + hydrogen atom ([H]), 94.2
- C-H: [CH2][Si](C)(C)CPC=C + hydrogen atom ([H]), 101.8